# Deprotonation enthalpies, computed (gas phase, 298.15 K, ±2 kJ/mol)

## CC(=O)OCC=NCOC(C)=O

| ion formed | atom | deprotonation enthalpy (kJ/mol) |
| --- | --- | --- |
| [CH2-]C(=O)OCN=CCOC(C)=O | C | 1520 |
| [CH2-]C(=O)OCC=NCOC(C)=O | C | 1525 |

## CC(=O)OCC=NCS(C)(=O)=O

| ion formed | atom | deprotonation enthalpy (kJ/mol) |
| --- | --- | --- |
| CC(=O)OCC=N[CH-]S(C)(=O)=O | C | 1463 |
| [CH2-]C(=O)OCC=NCS(C)(=O)=O | C | 1500 |
| [CH2-]S(=O)(=O)CN=CCOC(C)=O | C | 1518 |

## CC(=O)OCC=NC[N+](=O)[O-]

| ion formed | atom | deprotonation enthalpy (kJ/mol) |
| --- | --- | --- |
| CC(=O)OCC=N[CH-][N+](=O)[O-] | C | 1419 |
| [CH2-]C(=O)OCC=NC[N+](=O)[O-] | C | 1498 |